## Calculated interaction energies (isolated molecules, molecules kept rigid in the shapes that they have in contact, zero with the same shapes far apart, ±0.004 eV)

### C[SiH2]C#N and C#C, Si···C

distance (Å): interaction energy (eV)
- 3.52: -0.087
- 3.72: -0.129
- 3.92: -0.139
- 4.12: -0.132
- 4.32: -0.118
- 4.62: -0.095
- 4.92: -0.074
- 5.42: -0.047
- 5.92: -0.031
- 6.92: -0.014
- 7.92: -0.007
- 9.92: -0.002

### C#CCO and F, O···H

- 1.29: -0.020
- 1.49: -0.335
- 1.69: -0.398
- 1.89: -0.368
- 2.09: -0.310
- 2.39: -0.224
- 2.69: -0.159
- 3.19: -0.091
- 3.69: -0.055
- 4.69: -0.023
- 5.69: -0.011
- 7.69: -0.005

### CCCCCO and c1cc[nH]c1, O···H

- 1.59: -0.091
- 1.79: -0.255
- 1.99: -0.290
- 2.19: -0.272
- 2.39: -0.235
- 2.69: -0.178
- 2.99: -0.131
- 3.49: -0.079
- 3.99: -0.049
- 4.99: -0.022
- 5.99: -0.012
- 7.99: -0.005